**Heats of reaction (computed, gas phase, 298.15 K, ±0.6 kcal/mol)**

| reaction | reaction enthalpy (kcal/mol) |
| --- | --- |
| CCCNC(=O)OCSC + O (water) ⇌ CCCNC(=O)O + CSCO | 1.8 |
| CC(C)(CC(=O)O)c1ccccc1 ⇌ CC(C)(C)c1ccccc1 (tert-butylbenzene) + O=C=O (carbon dioxide) | -7.9 |
| NNC(O)c1cnns1 ⇌ NNC(=O)c1cnns1 + [H][H] (hydrogen) | 3.1 |
| Clc1ccc(C2=CC2)cc1 + Cl (hydrogen chloride) ⇌ Clc1ccc(C2(Cl)CC2)cc1 | -33.7 |